Vibrations (calculated, isolated molecules, harmonic):

**COC/C(=N/O)[C@@]1(OC(F)(F)F)S[C@@H](Br)C[C@@H](Cl)S1, C8H10BrClF3NO3S2**

Vibrational wavenumbers, cm⁻¹: 33, 44, 55, 61, 67, 87, 98, 123, 130, 137, 141, 160, 180, 204, 219, 244, 249, 272, 292, 307, 332, 379, 391, 421, 439, 447, 450, 462, 478, 523, 571, 626, 654, 670, 683, 704, 736, 749, 825, 846, 899, 941, 953, 971, 983, 1056, 1065, 1075, 1080, 1141, 1167, 1179, 1187, 1203, 1216, 1220, 1246, 1256, 1282, 1305, 1321, 1328, 1370, 1389, 1415, 1473, 1478, 1491, 1501, 1516, 1684, 3016, 3038, 3054, 3088, 3101, 3112, 3113, 3128, 3153, 3828
Zero-point energy: 120.8 kcal/mol
Entropy at 298.15 K (vibrations below 60 cm^-1 counted as 60): 627.1 J/(mol K)
Rotational constants (GHz): 0.271, 0.193, 0.159

**CN(C)/C=N/C(=O)CC(F)F, C6H10F2N2O**

Vibrational wavenumbers, cm⁻¹: 16, 28, 77, 82, 94, 130, 168, 197, 253, 270, 331, 368, 375, 427, 496, 557, 598, 617, 740, 885, 908, 982, 1040, 1073, 1088, 1091, 1135, 1138, 1156, 1185, 1214, 1240, 1300, 1340, 1373, 1402, 1440, 1441, 1463, 1466, 1478, 1490, 1508, 1512, 1539, 1660, 1729, 3034, 3038, 3069, 3096, 3102, 3117, 3126, 3142, 3151, 3178
Zero-point energy: 104.6 kcal/mol
Entropy at 298.15 K (vibrations below 60 cm^-1 counted as 60): 464.7 J/(mol K)
Rotational constants (GHz): 3.195, 0.391, 0.370

**N[C@H]1CC[C@H](C(=O)O)C1=O, C6H9NO3**

Vibrational wavenumbers, cm⁻¹: 54, 90, 168, 194, 228, 267, 300, 373, 424, 458, 518, 578, 615, 677, 741, 750, 787, 856, 909, 915, 942, 991, 1020, 1097, 1123, 1164, 1182, 1200, 1226, 1240, 1274, 1303, 1315, 1350, 1369, 1404, 1424, 1503, 1514, 1651, 1783, 1842, 2923, 3022, 3058, 3074, 3122, 3143, 3506, 3591, 3597
Zero-point energy: 97.0 kcal/mol
Entropy at 298.15 K (vibrations below 60 cm^-1 counted as 60): 395.8 J/(mol K)
Rotational constants (GHz): 2.454, 1.025, 0.758

**N[C@H]1CC[C@@H](C(=O)O)C1=O, C6H9NO3**

Vibrational wavenumbers, cm⁻¹: 48, 88, 148, 206, 216, 288, 302, 367, 424, 504, 512, 618, 627, 645, 717, 735, 807, 857, 894, 906, 963, 989, 1024, 1071, 1113, 1144, 1190, 1205, 1220, 1244, 1280, 1307, 1317, 1345, 1350, 1410, 1418, 1495, 1509, 1667, 1779, 1841, 3006, 3039, 3060, 3072, 3134, 3145, 3498, 3582, 3601
Zero-point energy: 97.1 kcal/mol
Entropy at 298.15 K (vibrations below 60 cm^-1 counted as 60): 395.6 J/(mol K)
Rotational constants (GHz): 2.151, 1.121, 0.858

**CC(C)[C@](O)(C#N)Cc1ccc(C#N)cc1, C13H14N2O**

Vibrational wavenumbers, cm⁻¹: 37, 46, 64, 77, 118, 140, 146, 175, 188, 226, 245, 269, 308, 322, 359, 373, 398, 413, 422, 449, 468, 488, 548, 560, 603, 631, 656, 699, 718, 769, 837, 857, 860, 896, 916, 941, 977, 979, 994, 1012, 1040, 1044, 1106, 1129, 1155, 1187, 1202, 1212, 1220, 1240, 1253, 1314, 1321, 1349, 1352, 1372, 1389, 1412, 1431, 1445, 1483, 1499, 1502, 1516, 1525, 1548, 1610, 1661, 2279, 2283, 3040, 3041, 3046, 3060, 3113, 3118, 3121, 3129, 3148, 3184, 3193, 3210, 3213, 3789
Zero-point energy: 152.5 kcal/mol
Entropy at 298.15 K (vibrations below 60 cm^-1 counted as 60): 524.8 J/(mol K)
Rotational constants (GHz): 1.430, 0.254, 0.244

**CCOC#C[C@]12SC[C@]1(O)[C@@H](Br)CO[C@@H]2Cl, C10H12BrClO3S**

Vibrational wavenumbers, cm⁻¹: 7, 40, 46, 88, 92, 120, 133, 150, 163, 212, 219, 239, 258, 288, 323, 355, 384, 394, 404, 415, 420, 459, 504, 514, 560, 578, 637, 682, 688, 742, 817, 844, 856, 885, 906, 947, 962, 991, 1002, 1038, 1042, 1077, 1103, 1120, 1131, 1154, 1196, 1204, 1214, 1232, 1275, 1298, 1312, 1327, 1337, 1356, 1395, 1404, 1427, 1427, 1477, 1494, 1500, 1506, 1519, 2345, 3046, 3069, 3076, 3092, 3114, 3126, 3131, 3143, 3152, 3156, 3171, 3731
Zero-point energy: 131.9 kcal/mol
Entropy at 298.15 K (vibrations below 60 cm^-1 counted as 60): 551.5 J/(mol K)
Rotational constants (GHz): 0.454, 0.226, 0.203